## Calculated vibrations of CC(=O)Nc1c(C=O)cnnc1B(O)O, C7H8BN3O4 (gas phase, harmonic)

Vibrational wavenumbers, cm⁻¹: 20, 54, 66, 84, 91, 104, 147, 185, 225, 268, 301, 302, 336, 347, 404, 439, 523, 552, 562, 576, 580, 620, 668, 673, 722, 735, 772, 809, 876, 925, 962, 983, 1013, 1019, 1038, 1062, 1066, 1095, 1198, 1228, 1266, 1300, 1334, 1393, 1406, 1417, 1439, 1477, 1482, 1494, 1539, 1586, 1649, 1758, 1781, 3012, 3054, 3128, 3177, 3207, 3553, 3734, 3846
Zero-point energy: 103.9 kcal/mol
Entropy at 298.15 K (vibrations below 60 cm^-1 counted as 60): 500.2 J/(mol K)
Rotational constants (GHz): 0.756, 0.552, 0.331